**Calculated electron affinities of radicals (gas phase, 298.15 K, ±0.5 kcal/mol)**

radical: anion; electron affinity (kcal/mol)
CCOc1cn(CCCl)c([NH])c1N(C)C: CCOc1cn(CCCl)c([NH-])c1N(C)C; 28.2
[NH]CC1CC(S)CCC1=O: [NH-]CC1CC(S)CCC1=O; 31.2
NC[C]1CC(S)CCC1=O: NC[C-]1CC(S)CCC1=O; 46.1
NCC1CC(S)C[CH]C1=O: NCC1CC(S)C[CH-]C1=O; 46.9
[S]CN1CCOC1: [S-]CN1CCOC1; 53.2
NCC1CC([S])CCC1=O: NCC1CC([S-])CCC1=O; 58.2
CSC1=CC=C(C=O)[N]1: CSc1ccc(C=O)[n-]1; 63.0
C=Cc1cccc(C([NH])=O)c1C=C: C=Cc1cccc(C([NH-])=O)c1C=C; 71.8
NC(=O)[CH]C(=O)c1cccc(Br)c1: NC(=O)[CH-]C(=O)c1cccc(Br)c1; 73.2
[NH]C(=O)CC(=O)c1cccc(Br)c1: [NH-]C(=O)CC(=O)c1cccc(Br)c1; 78.9
[C]#Cc1cncc([N+](=O)[O-])c1: [C-]#Cc1cncc([N+](=O)[O-])c1; 90.0